**Electron affinities of radicals (computed, isolated molecules, 298.15 K, ±0.02 eV)**

radical: anion | electron affinity (eV)
CO[CH]C(=O)N(C)CS: CO[CH-]C(=O)N(C)CS | 1.562
CC1CCC(=O)[C](F)C1: CC1CCC(=O)[C-](F)C1 | 1.612
O=C1[CH]CCC1C1CO1: O=C1[CH-]CCC1C1CO1 | 1.905
O=C1CCC[C]1C1CO1: O=C1CCC[C-]1C1CO1 | 1.909
CC1C[CH]C(=O)C(F)C1: CC1C[CH-]C(=O)C(F)C1 | 1.932
O=C1OCC[C]1Cl: O=C1OCC[C-]1Cl | 1.964
ON=C(C[S])C1CC1: ON=C(C[S-])C1CC1 | 2.383
C#CC[C](C=O)CF: C#CC[C-](C=O)CF | 2.489
[S]c1ccc(S)cc1: [S-]c1ccc(S)cc1 | 2.505
COCC(=O)N(C)C[S]: COCC(=O)N(C)C[S-] | 2.657
[C]#CCC(C=O)CF: [C-]#CCC(C=O)CF | 3.385